Bond lengths and angles of NC(=O)[C@H]1CN[C@H]2C[C@H](NC(=O)c3cncnn3)CC[C@]2(N)NC1 (calculated, gas phase, atoms numbered as in the SMILES, hydrogens last)

bond: length (Å)
N1-C2: 1.362
C2=O3: 1.217
C2-C4: 1.516
C4-C5: 1.550
C5-N6: 1.451
N6-C7: 1.454
C7-C8: 1.533
C8-C9: 1.522
C9-N10: 1.457
N10-C11: 1.342
C11=O12: 1.222
C11-C13: 1.504
C13:C14: 1.398
C14:N15: 1.322
N15:C16: 1.340
C16:N17: 1.329
N17:N18: 1.331
C9-C19: 1.527
C19-C20: 1.521
C20-C21: 1.535
C21-N22: 1.464
C21-N23: 1.457
N23-C24: 1.458
C24-C4: 1.534
C21-C7: 1.554
N18:C13: 1.325
N1-H25: 1.003
N1-H26: 1.001
C4-H27: 1.091
C5-H28: 1.091
C5-H29: 1.091
N6-H30: 1.013
C7-H31: 1.096
C8-H32: 1.091
C8-H33: 1.092
C9-H34: 1.091
N10-H35: 1.008
C14-H36: 1.081
C16-H37: 1.080
C19-H38: 1.089
C19-H39: 1.093
C20-H40: 1.095
C20-H41: 1.091
N22-H42: 1.011
N22-H43: 1.013
N23-H44: 1.012
C24-H45: 1.093
C24-H46: 1.091

angle: value (degrees)
N1-C2-O3: 121.8
N1-C2-C4: 116.0
O3-C2-C4: 122.1
C2-C4-C5: 107.3
C2-C4-C24: 114.9
C5-C4-C24: 112.5
C4-C5-N6: 116.1
C5-N6-C7: 116.2
N6-C7-C8: 108.6
N6-C7-C21: 113.1
C8-C7-C21: 111.4
C7-C8-C9: 113.8
C8-C9-N10: 109.1
C8-C9-C19: 110.6